Bond strengths of CSC1CCC(C)NC1, calculated (isolated molecules, 298.15 K, some bonds left out, ±0.5 kcal/mol)

bond: radicals formed | bond dissociation enthalpy (kcal/mol)
C-H: [CH2]C1CCC(SC)CN1 + [H] | 102.2
C-H: CSC1C[CH]C(C)NC1 + [H] | 100.4
C-H: CSC1[CH]CC(C)NC1 + [H] | 98.3
N-H: CSC1CCC(C)[N]C1 + [H] | 95.8
C-H: CS[C]1CCC(C)NC1 + [H] | 94.0
C-H: [CH2]SC1CCC(C)NC1 + [H] | 93.3
C-H: CSC1[CH]NC(C)CC1 + [H] | 93.0
C-H: CSC1CC[C](C)NC1 + [H] | 91.5
C-S: C[S] + CC1CC[CH]CN1 | 74.2
C-S: [CH3] + CC1CCC([S])CN1 | 73.5